## Conformers, calculated (isolated molecules, atoms numbered as in the SMILES, hydrogens last, ±0.1 kcal/mol)

### FC(F)(F)OCCCCl

| conformer | shape | energy above the lowest (kcal/mol) |
| --- | --- | --- |
| 1 | F1-C2-O5-C6 61°; C2-O5-C6-C7 -180°; O5-C6-C7-C8 62°; C6-C7-C8-Cl9 64° | 0.00 |
| 2 | F1-C2-O5-C6 64°; C2-O5-C6-C7 102°; O5-C6-C7-C8 58°; C6-C7-C8-Cl9 65° | 0.80 |
| 3 | F1-C2-O5-C6 60°; C2-O5-C6-C7 180°; O5-C6-C7-C8 62°; C6-C7-C8-Cl9 177° | 0.94 |
| 4 | F1-C2-O5-C6 -179°; C2-O5-C6-C7 -178°; O5-C6-C7-C8 -175°; C6-C7-C8-Cl9 -64° | 1.07 |
| 5 | F1-C2-O5-C6 168°; C2-O5-C6-C7 75°; O5-C6-C7-C8 54°; C6-C7-C8-Cl9 63° | 1.23 |

### FC(F)(F)c1ccc([C@H]2OCOO2)cc1

| conformer | shape | energy above the lowest (kcal/mol) |
| --- | --- | --- |
| 1 | F1-C2-C5-C6 118°; C7-C8-C9-O10 -30° | 0.00 |
| 2 | F1-C2-C5-C6 -87°; C7-C8-C9-O10 -143° | 0.56 |

### C[C@H](c1ccccc1)[C@H]1CC[C@H](C(=O)Oc2cc(F)cnn2)C1

| conformer | shape | energy above the lowest (kcal/mol) |
| --- | --- | --- |
| 1 | C1-C2-C3-C4 -61°; C1-C2-C9-C10 -178°; C11-C12-C13-O14 -107°; C12-C13-O15-C16 -174°; C13-O15-C16-C17 -71° | 0.00 |
| 2 | C1-C2-C3-C4 119°; C1-C2-C9-C10 -178°; C11-C12-C13-O14 -22°; C12-C13-O15-C16 166°; C13-O15-C16-C17 101° | 0.00 |
| 3 | C1-C2-C3-C4 119°; C1-C2-C9-C10 -178°; C11-C12-C13-O14 -103°; C12-C13-O15-C16 -178°; C13-O15-C16-C17 55° | 0.01 |
| 4 | C1-C2-C3-C4 -61°; C1-C2-C9-C10 -177°; C11-C12-C13-O14 -103°; C12-C13-O15-C16 -166°; C13-O15-C16-C17 -103° | 0.01 |
| 5 | C1-C2-C3-C4 -42°; C1-C2-C9-C10 65°; C11-C12-C13-O14 -105°; C12-C13-O15-C16 -170°; C13-O15-C16-C17 -93° | 0.97 |

### C[C@H](c1ccccc1)[C@H]1CC[C@@H](C(=O)Oc2cc(F)cnn2)C1

| conformer | shape | energy above the lowest (kcal/mol) |
| --- | --- | --- |
| 1 | C1-C2-C3-C4 118°; C1-C2-C9-C10 -179°; C11-C12-C13-O14 94°; C12-C13-O15-C16 167°; C13-O15-C16-C17 102° | 0.00 |
| 2 | C1-C2-C3-C4 -62°; C1-C2-C9-C10 -178°; C11-C12-C13-O14 96°; C12-C13-O15-C16 178°; C13-O15-C16-C17 -52° | 0.06 |
| 3 | C1-C2-C3-C4 122°; C1-C2-C9-C10 -176°; C11-C12-C13-O14 13°; C12-C13-O15-C16 -169°; C13-O15-C16-C17 -96° | 0.09 |
| 4 | C1-C2-C3-C4 -59°; C1-C2-C9-C10 -178°; C11-C12-C13-O14 -126°; C12-C13-O15-C16 178°; C13-O15-C16-C17 55° | 0.21 |
| 5 | C1-C2-C3-C4 120°; C1-C2-C9-C10 -176°; C11-C12-C13-O14 101°; C12-C13-O15-C16 179°; C13-O15-C16-C17 -52° | 0.45 |

### C[C@H](c1ccccc1)[C@@H]1CC[C@H](C(=O)Oc2cc(F)cnn2)C1

| conformer | shape | energy above the lowest (kcal/mol) |
| --- | --- | --- |
| 1 | C1-C2-C3-C4 -62°; C1-C2-C9-C10 -61°; C11-C12-C13-O14 -95°; C12-C13-O15-C16 -173°; C13-O15-C16-C17 -64° | 0.00 |
| 2 | C1-C2-C3-C4 121°; C1-C2-C9-C10 -60°; C11-C12-C13-O14 -10°; C12-C13-O15-C16 167°; C13-O15-C16-C17 106° | 0.03 |
| 3 | C1-C2-C3-C4 -59°; C1-C2-C9-C10 -58°; C11-C12-C13-O14 -10°; C12-C13-O15-C16 174°; C13-O15-C16-C17 61° | 0.13 |
| 4 | C1-C2-C3-C4 120°; C1-C2-C9-C10 -62°; C11-C12-C13-O14 -23°; C12-C13-O15-C16 175°; C13-O15-C16-C17 -60° | 0.29 |
| 5 | C1-C2-C3-C4 122°; C1-C2-C9-C10 -62°; C11-C12-C13-O14 -95°; C12-C13-O15-C16 -178°; C13-O15-C16-C17 53° | 0.53 |

### C[C@H](c1ccccc1)[C@@H]1CC[C@@H](C(=O)Oc2cc(F)cnn2)C1

| conformer | shape | energy above the lowest (kcal/mol) |
| --- | --- | --- |
| 1 | C1-C2-C3-C4 124°; C1-C2-C9-C10 -58°; C11-C12-C13-O14 19°; C12-C13-O15-C16 -173°; C13-O15-C16-C17 59° | 0.00 |
| 2 | C1-C2-C3-C4 123°; C1-C2-C9-C10 -59°; C11-C12-C13-O14 17°; C12-C13-O15-C16 -168°; C13-O15-C16-C17 62° | 0.01 |
| 3 | C1-C2-C3-C4 -62°; C1-C2-C9-C10 -60°; C11-C12-C13-O14 25°; C12-C13-O15-C16 -174°; C13-O15-C16-C17 62° | 0.03 |
| 4 | C1-C2-C3-C4 -65°; C1-C2-C9-C10 -60°; C11-C12-C13-O14 -102°; C12-C13-O15-C16 -175°; C13-O15-C16-C17 -44° | 0.38 |
| 5 | C1-C2-C3-C4 -63°; C1-C2-C9-C10 -61°; C11-C12-C13-O14 109°; C12-C13-O15-C16 178°; C13-O15-C16-C17 -48° | 0.69 |